**Heats of reaction, calculated (isolated molecules, 298.15 K, ±0.7 kcal/mol)**

reaction: type | ΔH (kcal/mol) | ΔG (kcal/mol)
CCC(N)C(=O)NC[N+](=O)[O-] + O -> CCC(N)C(=O)O + NC[N+](=O)[O-]: hydrolysis of the C(=O)-N bond | 6.8 | 4.4
CCC(N)C(=O)NC[N+](=O)[O-] + C -> CC + CC(N)C(=O)NC[N+](=O)[O-]: exchange of groups with methane | 2.7 | 1.5
CCC(N)C(=O)NC[N+](=O)[O-] + ClCl -> CCC(N)(Cl)C(=O)NC[N+](=O)[O-] + Cl: chlorination of a saturated carbon | -30.9 | -29.9
CCC(N)C(=O)NC[N+](=O)[O-] + ClCl -> CC(Cl)C(N)C(=O)NC[N+](=O)[O-] + Cl: chlorination of a saturated carbon | -31.8 | -30.8